Calculated conformers (gas phase, atoms numbered as in the SMILES, hydrogens last, from a machine-learned potential, ±0.4 kJ/mol)

CC(=O)[C@@H]1C[C@@H](O)C[C@H]1B(O)O

conformer: shape | energy above the lowest (kJ/mol)
1: C1-C2-C4-C5 -46°; C5-C6-O7-H20 -61°; C8-C9-B10-O11 -149°; C9-B10-O11-H24 -1°; C9-B10-O12-H25 4°; hydrogen bond O12-H···O7 2.06 Å | 0.0
2: C1-C2-C4-C5 -159°; C5-C6-O7-H20 -55°; C8-C9-B10-O11 141°; C9-B10-O11-H24 177°; C9-B10-O12-H25 12° | 1.1
3: C1-C2-C4-C5 18°; C5-C6-O7-H20 58°; C8-C9-B10-O11 -21°; C9-B10-O11-H24 1°; C9-B10-O12-H25 2°; hydrogen bond O12-H···O3 1.90 Å | 9.8
4: C1-C2-C4-C5 -108°; C5-C6-O7-H20 -62°; C8-C9-B10-O11 143°; C9-B10-O11-H24 177°; C9-B10-O12-H25 -178° | 17.3
5: C1-C2-C4-C5 73°; C5-C6-O7-H20 66°; C8-C9-B10-O11 29°; C9-B10-O11-H24 175°; C9-B10-O12-H25 -176° | 27.4

CC(=O)[C@@H]1C[C@H](O)C[C@@H]1B(O)O

1: C1-C2-C4-C5 -142°; C5-C6-O7-H20 -56°; C8-C9-B10-O11 137°; C9-B10-O11-H24 179°; C9-B10-O12-H25 1°; hydrogen bond O7-H···O3 2.00 Å | 0.0
2: C1-C2-C4-C5 -166°; C5-C6-O7-H20 55°; C8-C9-B10-O11 152°; C9-B10-O11-H24 -3°; C9-B10-O12-H25 -3°; hydrogen bond O12-H···O7 1.82 Å | 12.9
3: C1-C2-C4-C5 -155°; C5-C6-O7-H20 -53°; C8-C9-B10-O11 157°; C9-B10-O11-H24 -180°; C9-B10-O12-H25 -179°; hydrogen bond O7-H···O3 2.01 Å | 15.3
4: C1-C2-C4-C5 -13°; C5-C6-O7-H20 -174°; C8-C9-B10-O11 59°; C9-B10-O11-H24 178°; C9-B10-O12-H25 179° | 24.6
5: C1-C2-C4-C5 38°; C5-C6-O7-H20 178°; C8-C9-B10-O11 -137°; C9-B10-O11-H24 9°; C9-B10-O12-H25 -2°; hydrogen bond O11-H···O3 1.99 Å | 25.2

CC(=O)[C@@H]1C[C@H](O)C[C@H]1B(O)O

1: C1-C2-C4-C5 18°; C5-C6-O7-H20 -174°; C8-C9-B10-O11 -21°; C9-B10-O11-H24 -179°; C9-B10-O12-H25 1°; hydrogen bond O12-H···O3 1.87 Å | 0.0
2: C1-C2-C4-C5 18°; C5-C6-O7-H20 -177°; C8-C9-B10-O11 159°; C9-B10-O11-H24 2°; C9-B10-O12-H25 1°; hydrogen bond O11-H···O3 1.88 Å | 14.3
3: C1-C2-C4-C5 -101°; C5-C6-O7-H20 52°; C8-C9-B10-O11 -68°; C9-B10-O11-H24 -3°; C9-B10-O12-H25 180° | 24.0
4: C1-C2-C4-C5 -46°; C5-C6-O7-H20 -176°; C8-C9-B10-O11 86°; C9-B10-O11-H24 -179°; C9-B10-O12-H25 179° | 33.3

CC(=O)[C@@H]1C[C@@H](O)SCN1

1: C1-C2-C4-C5 -163°; C5-C6-O7-H18 173°; C2 on C4 equatorial; O7 on C6 axial | 0.0
2: C1-C2-C4-C5 173°; C5-C6-O7-H18 174°; C2 on C4 equatorial; O7 on C6 axial | 0.0
3: C1-C2-C4-C5 -43°; C5-C6-O7-H18 169°; C2 on C4 equatorial; O7 on C6 axial | 7.1
4: C1-C2-C4-C5 -175°; C5-C6-O7-H18 -59°; C2 on C4 equatorial; O7 on C6 axial | 13.9
5: C1-C2-C4-C5 33°; C5-C6-O7-H18 172°; C2 on C4 equatorial; O7 on C6 axial | 16.9

CC(=O)[C@@H]1C[C@H](O)SCN1

1: C1-C2-C4-C5 -86°; C5-C6-O7-H18 -178°; C2 on C4 equatorial; O7 on C6 equatorial | 0.0
2: C1-C2-C4-C5 -165°; C5-C6-O7-H18 178°; C2 on C4 equatorial; O7 on C6 equatorial | 4.1
3: C1-C2-C4-C5 106°; C5-C6-O7-H18 177°; C2 on C4 equatorial; O7 on C6 equatorial | 5.5
4: C1-C2-C4-C5 -49°; C5-C6-O7-H18 -56°; hydrogen bond O7-H···N10 2.10 Å | 10.7

CC(=O)[C@@H]1C[C@H](O)c2c1ccn2Cc1ccno1

1: C1-C2-C4-C5 -158°; C5-C6-O7-H26 -42°; C11-N12-C13-C14 77°; N12-C13-C14-C15 77°; hydrogen bond O7-H···O3 1.99 Å | 0.0
2: C1-C2-C4-C5 -156°; C5-C6-O7-H26 -43°; C11-N12-C13-C14 -93°; N12-C13-C14-C15 4°; hydrogen bond O7-H···O3 2.01 Å | 0.8
3: C1-C2-C4-C5 -159°; C5-C6-O7-H26 -43°; C11-N12-C13-C14 -113°; N12-C13-C14-C15 -112°; hydrogen bond O7-H···O3 2.03 Å | 2.8
4: C1-C2-C4-C5 -157°; C5-C6-O7-H26 -43°; C11-N12-C13-C14 -90°; N12-C13-C14-C15 112°; hydrogen bond O7-H···O3 2.02 Å | 4.5